Conformers of ON[C@H]1CCCSC1 (calculated, isolated molecules, atoms numbered as in the SMILES, hydrogens last, machine-learned potential, ±0.004 eV)

| conformer | shape | ΔE (eV) |
| --- | --- | --- |
| 1 | H9-O1-N2-C3 127°; O1-N2-C3-C4 165°; N2 on C3 equatorial | 0.000 |
| 2 | H9-O1-N2-C3 125°; O1-N2-C3-C4 -71°; N2 on C3 equatorial | 0.038 |
| 3 | H9-O1-N2-C3 124°; O1-N2-C3-C4 57°; N2 on C3 equatorial | 0.041 |
| 4 | H9-O1-N2-C3 -53°; O1-N2-C3-C4 169°; N2 on C3 equatorial | 0.142 |
| 5 | H9-O1-N2-C3 126°; O1-N2-C3-C4 171° | 0.218 |